Vibrations, calculated (gas phase, harmonic)

**CO[C@@]1([C@@H](C)[Si](C)(C)C)NC[C@@H](Cc2cccnc2)[C@@H]1Cl, C16H27ClN2OSi**

Frequencies (harmonic, cm-1): 19, 27, 31, 40, 61, 76, 98, 122, 146, 155, 167, 170, 174, 186, 190, 209, 214, 216, 229, 242, 247, 262, 283, 289, 304, 330, 347, 358, 401, 407, 412, 455, 508, 525, 600, 621, 642, 650, 681, 695, 697, 711, 730, 747, 764, 773, 791, 796, 810, 835, 842, 858, 860, 877, 889, 906, 949, 961, 970, 995, 1003, 1018, 1034, 1042, 1049, 1062, 1077, 1100, 1118, 1129, 1135, 1165, 1173, 1188, 1200, 1218, 1229, 1245, 1250, 1268, 1270, 1279, 1283, 1285, 1286, 1294, 1305, 1336, 1350, 1361, 1373, 1390, 1418, 1455, 1458, 1460, 1461, 1467, 1471, 1472, 1476, 1485, 1494, 1498, 1505, 1509, 1510, 1515, 1529, 1621, 1642, 3014, 3022, 3024, 3026, 3034, 3037, 3039, 3046, 3076, 3099, 3101, 3103, 3104, 3106, 3111, 3115, 3115, 3117, 3124, 3127, 3137, 3139, 3152, 3168, 3176, 3205, 3536
Zero-point energy: 11.132 eV
Entropy at 298.15 K (vibrations below 60 cm^-1 counted as 60): 675.6 J/(mol K)
Rotational constants (GHz): 0.557, 0.140, 0.138

**CO[C@@]1([C@H](C)[Si](C)(C)C)NC[C@@H](Cc2cccnc2)[C@@H]1Cl, C16H27ClN2OSi**

Frequencies (harmonic, cm-1): 13, 30, 41, 45, 55, 80, 92, 114, 121, 145, 149, 166, 174, 180, 194, 206, 214, 217, 224, 226, 244, 253, 261, 301, 308, 319, 351, 362, 374, 402, 416, 443, 513, 556, 602, 619, 642, 658, 678, 695, 699, 714, 731, 734, 746, 768, 775, 790, 811, 831, 844, 857, 861, 877, 886, 899, 948, 960, 973, 995, 1005, 1007, 1021, 1040, 1044, 1062, 1067, 1100, 1112, 1128, 1134, 1164, 1177, 1185, 1194, 1221, 1228, 1238, 1250, 1260, 1273, 1277, 1282, 1283, 1288, 1294, 1308, 1343, 1361, 1364, 1373, 1390, 1418, 1449, 1459, 1459, 1462, 1464, 1467, 1472, 1474, 1483, 1491, 1502, 1508, 1512, 1514, 1517, 1531, 1621, 1642, 3024, 3025, 3027, 3034, 3036, 3040, 3041, 3046, 3079, 3102, 3104, 3106, 3106, 3107, 3109, 3113, 3114, 3116, 3121, 3130, 3135, 3147, 3169, 3175, 3178, 3203, 3548
Zero-point energy: 11.123 eV
Entropy at 298.15 K (vibrations below 60 cm^-1 counted as 60): 681.0 J/(mol K)
Rotational constants (GHz): 0.389, 0.191, 0.170

**CO[C@@]1([C@@H](C)c2ccc3c(c2)CCN3)CCO[C@@H](Br)C1, C16H22BrNO2**

Frequencies (harmonic, cm-1): 30, 35, 57, 85, 98, 128, 142, 174, 188, 202, 204, 218, 230, 235, 253, 289, 296, 332, 345, 380, 395, 407, 425, 464, 472, 536, 551, 552, 580, 583, 600, 645, 686, 720, 756, 757, 770, 823, 838, 858, 867, 899, 909, 924, 944, 951, 956, 963, 977, 1018, 1048, 1059, 1070, 1082, 1087, 1121, 1128, 1131, 1154, 1163, 1176, 1183, 1193, 1196, 1213, 1232, 1244, 1250, 1266, 1278, 1291, 1298, 1307, 1314, 1326, 1353, 1356, 1365, 1375, 1395, 1402, 1412, 1426, 1446, 1461, 1476, 1478, 1488, 1491, 1499, 1503, 1512, 1513, 1520, 1522, 1538, 1640, 1668, 3001, 3013, 3026, 3040, 3049, 3049, 3060, 3063, 3083, 3108, 3109, 3116, 3116, 3123, 3133, 3134, 3136, 3144, 3156, 3180, 3196, 3591
Zero-point energy: 9.796 eV
Entropy at 298.15 K (vibrations below 60 cm^-1 counted as 60): 583.5 J/(mol K)
Rotational constants (GHz): 0.510, 0.142, 0.131